Conformers of [SiH3]c1cccc(CC2CC2)c1 (computed, isolated molecules, atoms numbered as in the SMILES, hydrogens last, ±0.1 kcal/mol)

{"conformer": "1", "shape": "C5-C6-C7-C8 -90°; C6-C7-C8-C9 -156°", "delta_e_kcal_per_mol": 0.00}
{"conformer": "2", "shape": "C5-C6-C7-C8 92°; C6-C7-C8-C9 -85°", "delta_e_kcal_per_mol": 0.02}
{"conformer": "3", "shape": "C5-C6-C7-C8 88°; C6-C7-C8-C9 -86°", "delta_e_kcal_per_mol": 0.03}
{"conformer": "4", "shape": "C5-C6-C7-C8 -95°; C6-C7-C8-C9 152°", "delta_e_kcal_per_mol": 0.04}
{"conformer": "5", "shape": "C5-C6-C7-C8 51°; C6-C7-C8-C9 -162°", "delta_e_kcal_per_mol": 0.32}